Bonds broken and formed (computed, gas phase, 298.15 K, bond dissociation enthalpies in kJ/mol, machine-learned potential, ±2 kJ/mol)

CSCNS(=O)(=O)CCl + hydrogen bromide, Br → CSCBr + NS(=O)(=O)CCl: ΔH 1.4 kJ/mol
  broken: C-N in CSCNS(=O)(=O)CCl 349.1, Br-H in hydrogen bromide, Br 364.7
  formed: C-Br in CSCBr 262.0, N-H in NS(=O)(=O)CCl 450.4